Conformers of CC(=O)[C@@H]1CCCCC[C@@H]1NC[C@@]1(/C=N/O)CC[C@H]2CCC[C@@H]2C1, computed (gas phase, atoms numbered as in the SMILES, hydrogens last, ±0.4 kJ/mol)

{"conformer": "1", "shape": "C1-C2-C4-C5 -163°; C9-C10-N11-C12 155°; C10-N11-C12-C13 162°; N11-C12-C13-C14 -53°; C12-C13-C14-N15 -97°", "relative_energy_kj_per_mol": 0.0}
{"conformer": "2", "shape": "C1-C2-C4-C5 -170°; C9-C10-N11-C12 73°; C10-N11-C12-C13 -173°; N11-C12-C13-C14 -171°; C12-C13-C14-N15 -113°", "relative_energy_kj_per_mol": 0.9}
{"conformer": "3", "shape": "C1-C2-C4-C5 -177°; C9-C10-N11-C12 170°; C10-N11-C12-C13 -165°; N11-C12-C13-C14 -64°; C12-C13-C14-N15 -5°", "relative_energy_kj_per_mol": 4.0}
{"conformer": "4", "shape": "C1-C2-C4-C5 -59°; C9-C10-N11-C12 66°; C10-N11-C12-C13 -179°; N11-C12-C13-C14 60°; C12-C13-C14-N15 96°; hydrogen bond N11-H···O3 2.20 Å", "relative_energy_kj_per_mol": 4.7}
{"conformer": "5", "shape": "C1-C2-C4-C5 -162°; C9-C10-N11-C12 -52°; C10-N11-C12-C13 -177°; N11-C12-C13-C14 58°; C12-C13-C14-N15 -126°", "relative_energy_kj_per_mol": 7.4}